**Calculated bond dissociation enthalpies (gas phase, 298.15 K, some bonds left out, ±0.5 kcal/mol)**

C#CCNCC(C)(C)C

| bond | radicals formed | bond dissociation enthalpy (kcal/mol) |
| --- | --- | --- |
| C-C | [C]#C + [CH2]NCC(C)(C)C | 116.5 |
| C-N | C#C[CH2] + CC(C)(C)C[NH] | 69.9 |
| C-N | C#CC[NH] + [CH2]C(C)(C)C | 84.7 |
| C-C | C#CCN[CH2] + C[C](C)C (tert-butyl radical) | 80.6 |
| C-C | C#CCNC[C](C)C + [CH3] (methyl radical) | 87.1 |
| C-H | [C]#CCNCC(C)(C)C + [H] (hydrogen atom) | 132.5 |
| C-H | C#C[CH]NCC(C)(C)C + [H] (hydrogen atom) | 81.4 |
| N-H | C#CC[N]CC(C)(C)C + [H] (hydrogen atom) | 95.3 |
| C-H | C#CCN[CH]C(C)(C)C + [H] (hydrogen atom) | 93.6 |
| C-H | C#CCNCC([CH2])(C)C + [H] (hydrogen atom) | 102.3 |

C#CC(C)CCBr

| bond | radicals formed | bond dissociation enthalpy (kcal/mol) |
| --- | --- | --- |
| C-C | [C]#C + C[CH]CCBr | 124.4 |
| C-C | C#C[CH]CCBr + [CH3] (methyl radical) | 79.3 |
| C-C | C#C[CH]C + [CH2]CBr | 76.2 |
| C-C | C#CC([CH2])C + [CH2]Br | 91.7 |
| C-Br | C#CC(C)C[CH2] + [Br] (bromine atom) | 71.8 |
| C-H | [C]#CC(C)CCBr + [H] (hydrogen atom) | 133.1 |
| C-H | C#C[C](C)CCBr + [H] (hydrogen atom) | 87.8 |
| C-H | C#CC([CH2])CCBr + [H] (hydrogen atom) | 102.7 |
| C-H | C#CC(C)[CH]CBr + [H] (hydrogen atom) | 97.7 |
| C-H | C#CC(C)C[CH]Br + [H] (hydrogen atom) | 99.2 |

Oc1cncc(O)c1

| bond | radicals formed | bond dissociation enthalpy (kcal/mol) |
| --- | --- | --- |
| C-O | [OH] (hydroxyl radical) + Oc1c[c]cnc1 | 111.2 |
| O-H | [O]c1cncc(O)c1 + [H] (hydrogen atom) | 87.7 |
| C-H | Oc1[c]ncc(O)c1 + [H] (hydrogen atom) | 107.3 |
| C-H | Oc1[c]c(O)cnc1 + [H] (hydrogen atom) | 115.1 |

CC(=O)OCC(C)C=O

| bond | radicals formed | bond dissociation enthalpy (kcal/mol) |
| --- | --- | --- |
| C-C | [CH3] (methyl radical) + CC(C=O)CO[C]=O | 94.6 |
| C-O | C[C]=O (acetyl radical) + CC(C=O)C[O] | 99.9 |
| C-O | CC([O])=O + [CH2]C(C)C=O | 88.8 |
| C-C | [CH2]OC(C)=O + C[CH]C=O | 78.2 |
| C-C | CC(=O)OC[CH]C=O + [CH3] (methyl radical) | 81.7 |
| C-C | C[CH]COC(C)=O + [CH]=O (formyl radical) | 82.0 |
| C-H | [CH2]C(=O)OCC(C)C=O + [H] (hydrogen atom) | 98.6 |
| C-H | CC(=O)O[CH]C(C)C=O + [H] (hydrogen atom) | 98.1 |
| C-H | C[C](C=O)COC(C)=O + [H] (hydrogen atom) | 88.4 |
| C-H | [CH2]C(C=O)COC(C)=O + [H] (hydrogen atom) | 102.1 |
| C-H | CC(=O)OCC(C)[C]=O + [H] (hydrogen atom) | 89.3 |

NC(S)c1ccccc1

| bond | radicals formed | bond dissociation enthalpy (kcal/mol) |
| --- | --- | --- |
| C-N | [NH2] (amino radical) + S[CH]c1ccccc1 | 71.0 |
| C-S | N[CH]c1ccccc1 + [SH] (sulfanyl radical) | 56.5 |
| C-C | N[CH]S + [c]1ccccc1 (phenyl radical) | 92.4 |
| N-H | [NH]C(S)c1ccccc1 + [H] (hydrogen atom) | 99.3 |
| C-H | N[C](S)c1ccccc1 + [H] (hydrogen atom) | 79.5 |
| S-H | NC([S])c1ccccc1 + [H] (hydrogen atom) | 87.3 |
| C-H | NC(S)c1[c]cccc1 + [H] (hydrogen atom) | 112.8 |
| C-H | NC(S)c1c[c]ccc1 + [H] (hydrogen atom) | 112.7 |
| C-H | NC(S)c1cc[c]cc1 + [H] (hydrogen atom) | 112.9 |

C=CCC=N

| bond | radicals formed | bond dissociation enthalpy (kcal/mol) |
| --- | --- | --- |
| C-C | [CH]=C (vinyl radical) + [CH2]C=N | 89.8 |
| C-C | [CH2]C=C (allyl radical) + [CH]=N | 74.2 |
| C-H | [CH]=CCC=N + [H] (hydrogen atom) | 111.2 |
| C-H | C=[C]CC=N + [H] (hydrogen atom) | 108.4 |
| C-H | C=C[CH]C=N + [H] (hydrogen atom) | 80.6 |
| C-H | C=CC[C]=N + [H] (hydrogen atom) | 96.2 |
| N-H | C=CCC=[N] + [H] (hydrogen atom) | 89.8 |

CC(C)(C)C=CCO

| bond | radicals formed | bond dissociation enthalpy (kcal/mol) |
| --- | --- | --- |
| C-C | [CH3] (methyl radical) + C[C](C)C=CCO | 73.2 |
| C-C | C[C](C)C (tert-butyl radical) + [CH]=CCO | 98.3 |
| C-C | [CH]=CC(C)(C)C + [CH2]O | 97.4 |
| C-O | [CH2]C=CC(C)(C)C + [OH] (hydroxyl radical) | 79.9 |
| C-H | [CH2]C(C)(C)C=CCO + [H] (hydrogen atom) | 102.4 |
| C-H | CC(C)(C)[C]=CCO + [H] (hydrogen atom) | 108.2 |
| C-H | CC(C)(C)C=[C]CO + [H] (hydrogen atom) | 109.3 |
| C-H | CC(C)(C)C=C[CH]O + [H] (hydrogen atom) | 80.7 |
| O-H | CC(C)(C)C=CC[O] + [H] (hydrogen atom) | 105.6 |

O=C1CC1OC(F)(F)F

| bond | radicals formed | bond dissociation enthalpy (kcal/mol) |
| --- | --- | --- |
| C-F | O=C1CC1O[C](F)F + [F] (fluorine atom) | 128.1 |
| C-H | O=C1C[C]1OC(F)(F)F + [H] (hydrogen atom) | 96.0 |